Isomers, computed (gas phase, 298.15 K)

C13H12N2S (±0.7 kcal/mol):

isomer: ΔH relative to the lowest isomer listed (kcal/mol)
- C(=C\c1ccnc2c1CCC2)/c1cnsc1: 0.6
- Nc1ccncc1/C=C/Sc1ccccc1: 0.0

C14H14ClN3O4S (±1 kcal/mol):

- NC(=O)[C@H](SCc1nccn1Cc1ccc(O)c(Cl)c1)C(=O)O: 0.0
- COCc1ccc(Cl)c(/C(N)=C/c2nsc(COC(=O)O)n2)c1: 26.7

C14H18ClP (±0.3 kcal/mol):

- CP(C)[C@H]1CCC=C[C@H]1c1ccc(Cl)cc1: 0.0
- CP(C)[C@H]1CCC=C[C@@H]1c1ccc(Cl)cc1: 0.0